**Conformers, calculated (gas phase, atoms numbered as in the SMILES, hydrogens last, ±0.1 kcal/mol)**

CP(C)/C=C/C(=C\n1nccn1)CCOc1nnco1

conformer,shape,ΔE (kcal/mol)
1,C1-P2-C4-C5 -19°; C4-C5-C6-C7 178°; C6-C7-N8-N9 176°; C5-C6-C13-C14 -72°; C6-C13-C14-O15 -61°,0.00
2,C1-P2-C4-C5 -20°; C4-C5-C6-C7 175°; C6-C7-N8-N9 177°; C5-C6-C13-C14 -73°; C6-C13-C14-O15 -51°,0.08
3,C1-P2-C4-C5 74°; C4-C5-C6-C7 179°; C6-C7-N8-N9 -3°; C5-C6-C13-C14 79°; C6-C13-C14-O15 -178°,0.10
4,C1-P2-C4-C5 22°; C4-C5-C6-C7 178°; C6-C7-N8-N9 -179°; C5-C6-C13-C14 -78°; C6-C13-C14-O15 173°,0.21
5,C1-P2-C4-C5 19°; C4-C5-C6-C7 -179°; C6-C7-N8-N9 -1°; C5-C6-C13-C14 175°; C6-C13-C14-O15 67°,1.76

CP(C)/C=C\C(=C/n1nccn1)CCOc1nnco1

conformer,shape,ΔE (kcal/mol)
1,C1-P2-C4-C5 -128°; C4-C5-C6-C7 169°; C6-C7-N8-N9 173°; C5-C6-C13-C14 -65°; C6-C13-C14-O15 175°,0.00
2,C1-P2-C4-C5 -130°; C4-C5-C6-C7 -167°; C6-C7-N8-N9 8°; C5-C6-C13-C14 63°; C6-C13-C14-O15 -178°,0.02
3,C1-P2-C4-C5 174°; C4-C5-C6-C7 113°; C6-C7-N8-N9 -178°; C5-C6-C13-C14 -73°; C6-C13-C14-O15 -67°,0.04
4,C1-P2-C4-C5 144°; C4-C5-C6-C7 -170°; C6-C7-N8-N9 -167°; C5-C6-C13-C14 -97°; C6-C13-C14-O15 -174°,0.76
5,C1-P2-C4-C5 175°; C4-C5-C6-C7 109°; C6-C7-N8-N9 12°; C5-C6-C13-C14 -68°; C6-C13-C14-O15 175°,1.18